**Electron affinities of radicals, computed (isolated molecules, 298.15 K, machine-learned potential, ±0.5 kcal/mol)**

radical: anion; electron affinity (kcal/mol)
- C=CS[C](C=C)S(C)=O: C=CS[C-](C=C)S(C)=O; 49.2
- [CH2]S(=O)C(C=C)SC=C: C=CSC(C=C)S([CH2-])=O; 48.0